Reaction enthalpies from bond strengths (calculated, isolated molecules, 298.15 K, bond dissociation enthalpies in kcal/mol, ±0.5 kcal/mol)

CCC(=S)OCCC(=O)O + O (water) → O=C(O)CCOO + CCC=S; broken O-C in CCC(=S)OCCC(=O)O 95.1, O-H in O (water) 118.6; formed O-O in O=C(O)CCOO 44.6, C-H in CCC=S 90.8; ΔH 213.7 - 135.4 = 78.3 kcal/mol